# Deprotonation enthalpy by substituent (computed, isolated molecules, 298.15 K, from a machine-learned potential, ±0.02 eV)

substituent: molecule; product; deprotonation enthalpy (eV)
acetamido: CC(=O)NCC(C)CC=O; CC(=O)NCC(C)[CH-]C=O; 14.973
hydroxymethyl: CC(CC=O)CCO; CC([CH-]C=O)CCO; 15.149
nitro: CC(CC=O)C[N+](=O)[O-]; CC([CH-]C=O)C[N+](=O)[O-]; 15.159
hydroxy: CC(CO)CC=O; CC([CH-]C=O)CO; 15.220
trifluoromethyl: CC(CC=O)CC(F)(F)F; CC([CH-]C=O)CC(F)(F)F; 15.359
mercapto: CC(CS)CC=O; CC([CH-]C=O)CS; 15.475
methoxy: COCC(C)CC=O; COCC(C)[CH-]C=O; 15.647
methyl: CCC(C)CC=O; CCC(C)[CH-]C=O; 15.704